Vibrations, calculated (gas phase, harmonic)

C#CC/C=C/[C@@H]1C[C@@H]1c1ccc(C)cc1, C15H16:

Harmonic vibrations (cm^-1): 18, 19, 29, 54, 72, 111, 140, 173, 208, 226, 307, 326, 332, 362, 400, 414, 422, 473, 509, 559, 588, 640, 650, 651, 692, 735, 809, 818, 836, 842, 854, 863, 923, 941, 956, 964, 986, 988, 998, 1014, 1040, 1064, 1065, 1073, 1098, 1128, 1130, 1179, 1193, 1201, 1232, 1242, 1256, 1290, 1314, 1330, 1332, 1337, 1398, 1417, 1425, 1436, 1473, 1495, 1496, 1502, 1558, 1618, 1666, 1723, 2174, 3034, 3038, 3083, 3104, 3126, 3139, 3140, 3148, 3154, 3166, 3168, 3168, 3184, 3187, 3233, 3465
Zero-point energy: 683.8 kJ/mol
Entropy at 298.15 K (vibrations below 60 cm^-1 counted as 60): 517.4 J/(mol K)
Rotational constants (GHz): 0.746, 0.356, 0.264

C#CC/C=C\[C@@H]1C[C@@H]1c1ccc(C)cc1, C15H16:

Harmonic vibrations (cm^-1): 18, 20, 23, 36, 62, 118, 140, 174, 211, 263, 288, 319, 340, 357, 415, 439, 463, 473, 534, 587, 640, 643, 645, 651, 690, 731, 757, 813, 836, 840, 856, 858, 910, 922, 956, 965, 983, 989, 995, 1010, 1020, 1041, 1065, 1069, 1083, 1126, 1129, 1167, 1193, 1201, 1238, 1242, 1254, 1278, 1314, 1329, 1338, 1354, 1406, 1417, 1436, 1454, 1485, 1496, 1496, 1502, 1558, 1618, 1666, 1703, 2172, 3038, 3048, 3095, 3103, 3125, 3138, 3147, 3157, 3164, 3168, 3180, 3180, 3185, 3187, 3232, 3462
Zero-point energy: 684.4 kJ/mol
Entropy at 298.15 K (vibrations below 60 cm^-1 counted as 60): 514.1 J/(mol K)
Rotational constants (GHz): 1.003, 0.350, 0.299

C1CC[C@@H]2[C@@H](C1)C[C@@H]1CCCC[C@@H]12, C13H22:

Harmonic vibrations (cm^-1): 71, 121, 162, 180, 213, 288, 302, 322, 353, 382, 395, 448, 457, 478, 507, 579, 647, 675, 772, 778, 824, 832, 858, 867, 876, 897, 915, 933, 938, 963, 977, 1018, 1037, 1062, 1069, 1075, 1080, 1095, 1116, 1120, 1126, 1141, 1164, 1169, 1204, 1224, 1230, 1262, 1271, 1276, 1287, 1301, 1309, 1321, 1331, 1342, 1347, 1351, 1367, 1371, 1374, 1377, 1385, 1386, 1398, 1403, 1409, 1416, 1487, 1489, 1491, 1492, 1493, 1495, 1502, 1506, 1509, 2968, 3002, 3011, 3014, 3014, 3017, 3019, 3020, 3020, 3020, 3030, 3032, 3041, 3060, 3064, 3065, 3070, 3071, 3074, 3077, 3077, 3084
Zero-point energy: 864.5 kJ/mol
Entropy at 298.15 K (vibrations below 60 cm^-1 counted as 60): 425.2 J/(mol K)
Rotational constants (GHz): 1.695, 0.537, 0.465

C1CC[C@@H]2[C@@H](C1)C[C@@H]1CCCC[C@H]12, C13H22:

Harmonic vibrations (cm^-1): 63, 110, 132, 183, 190, 251, 273, 319, 324, 380, 420, 444, 463, 491, 496, 523, 600, 626, 769, 792, 829, 845, 857, 870, 876, 888, 918, 936, 955, 963, 983, 1052, 1058, 1070, 1071, 1079, 1087, 1109, 1117, 1122, 1130, 1148, 1169, 1184, 1207, 1221, 1232, 1239, 1278, 1278, 1291, 1296, 1301, 1318, 1333, 1336, 1343, 1349, 1362, 1368, 1372, 1375, 1379, 1384, 1389, 1392, 1402, 1425, 1488, 1490, 1491, 1493, 1494, 1501, 1505, 1506, 1514, 2958, 2977, 2988, 3006, 3011, 3013, 3016, 3020, 3021, 3024, 3033, 3038, 3039, 3063, 3064, 3065, 3066, 3072, 3077, 3083, 3086, 3090
Zero-point energy: 863.2 kJ/mol
Entropy at 298.15 K (vibrations below 60 cm^-1 counted as 60): 432.6 J/(mol K)
Rotational constants (GHz): 1.733, 0.514, 0.422